**Weakest bonds, computed (gas phase, 298.15 K, ±2 kJ/mol)**

{"molecule": "O=C(NC([N+](=O)[O-])[N+](=O)[O-])c1ccccc1", "weakest_bond": "C-N", "bond_dissociation_enthalpy_kj_per_mol": 161}
{"molecule": "N#CC1CCCC1OO", "weakest_bond": "O-O", "bond_dissociation_enthalpy_kj_per_mol": 189}
{"molecule": "O=[N+]([O-])OC1CCCC1", "weakest_bond": "N-O", "bond_dissociation_enthalpy_kj_per_mol": 173}